Calculated electron affinities of radicals (isolated molecules, 298.15 K, machine-learned potential, ±0.5 kcal/mol)

radical,anion,electron affinity (kcal/mol)
[O]B(O)CCCF,[O-]B(O)CCCF,75.4
C=CC[N]C=CC#N,C=CC[N-]C=CC#N,56.7
C1=N[N]C2=C1CCC2,c1n[n-]c2c1CCC2,62.2
[CH2]C(=O)COC(=O)CO,[CH2-]C(=O)COC(=O)CO,54.5
CC(=O)[CH]OC(=O)CO,CC(=O)[CH-]OC(=O)CO,55.5
CC(=O)COC(=O)[CH]O,CC(=O)COC(=O)[CH-]O,37.6
CC(=O)COC(=O)C[O],CC(=O)COC(=O)C[O-],61.7
[O]BCCl,[O-]BCCl,70.3
N#C[CH]C(=O)C[N+](=O)[O-],N#C[CH-]C(=O)C[N+](=O)[O-],82.1
COCC=CCC[O],COCC=CCC[O-],48.0
[C]#CCCC(=O)C(=O)O,[C-]#CCCC(=O)C(=O)O,74.0
C#CC[CH]C(=O)C(=O)O,C#CC[CH-]C(=O)C(=O)O,69.0
[C]#Cc1coc(O)n1,[C-]#Cc1coc(O)n1,74.7
C#Cc1coc([O])n1,C#Cc1coc([O-])n1,64.8